Geometry (computed, gas phase, Å, at the energy minimum):

**FC(F)(F)[C@H]1C=CCC[C@H]1c1ccccc1, C13H13F3**

Rotational constants (GHz): 0.863, 0.426, 0.351

29
FC(F)(F)[C@H]1C=CCC[C@H]1c1ccccc1
C -0.082 -0.074 -1.146
H 2.786 1.178 2.357
H 0.913 2.023 3.735
H -1.504 1.395 -1.792
H -1.256 1.124 3.300
F -0.144 -1.839 1.743
F -2.038 -1.202 2.546
C 1.874 1.447 1.822
C -0.661 -1.363 -3.567
C 0.187 0.645 0.156
C 1.601 0.450 0.703
H -1.822 0.813 0.912
C 0.270 -1.905 -2.688
H 2.053 2.442 1.402
H -0.883 -1.861 -4.500
C 0.558 -1.264 -1.487
C -0.485 1.039 2.547
H 0.082 1.715 -0.056
F -1.854 -1.633 0.453
C -1.218 -1.081 1.489
C -0.875 0.381 1.248
C 0.732 1.528 2.788
H -2.022 0.262 -3.918
H 0.773 -2.829 -2.936
C -1.300 -0.172 -3.239
H 2.320 0.584 -0.106
H 1.278 -1.704 -0.812
C -1.009 0.464 -2.040
H 1.724 -0.563 1.083

**FC(F)(F)[C@H]1C=CCC[C@@H]1c1ccccc1, C13H13F3**

Rotational constants (GHz): 0.940, 0.353, 0.320

29
FC(F)(F)[C@H]1C=CCC[C@@H]1c1ccccc1
H 1.792 2.263 0.421
C 0.246 3.432 -0.492
C 0.545 -1.486 -0.630
H 1.133 -1.282 2.084
H 0.385 -1.170 -1.665
F 2.144 -2.867 0.471
C 0.831 2.242 -0.078
F 1.457 -3.493 -1.473
H -1.442 4.335 -1.469
C -0.951 -0.827 1.871
C -1.616 2.197 -1.374
C 1.737 -2.418 -0.723
C -0.984 3.412 -1.143
H -1.003 -3.057 -0.791
C -0.672 -2.239 -0.165
H -1.139 -1.131 2.901
H -2.571 2.171 -1.880
C -1.352 -1.930 0.940
H 0.761 0.430 2.259
H -1.538 0.071 -1.137
C 0.518 -0.470 1.694
H -2.243 -2.497 1.179
F 2.789 -1.812 -1.291
C 0.206 1.014 -0.302
C -1.026 1.007 -0.956
H 1.950 -0.070 0.156
C 0.874 -0.242 0.217
H -1.581 0.049 1.689
H 0.751 4.370 -0.314

**FC(F)(F)[C@H]1C=CCC[C@H]1c1cccs1, C11H11F3S**

Rotational constants (GHz): 0.725, 0.543, 0.405

26
FC(F)(F)[C@H]1C=CCC[C@H]1c1cccs1
C 1.198 -0.002 -1.057
H -2.453 -0.083 -1.047
F 1.975 -1.580 0.557
H 1.701 0.652 -1.777
C -0.842 -0.939 -2.128
F 2.963 0.334 0.471
H 0.670 1.664 2.460
S -1.216 -1.113 1.195
C 2.343 -0.598 -0.266
H 0.844 1.768 0.081
C -0.535 0.042 3.367
C 0.051 0.792 2.312
C 0.265 0.894 -0.222
H -0.424 0.277 4.414
H -1.501 2.070 -0.609
H -1.326 -1.740 -2.673
H 0.998 -1.945 -2.117
H -0.387 1.943 -1.963
C 0.448 -1.065 -1.813
H -2.217 0.605 -2.629
F 3.264 -1.115 -1.097
C -1.682 0.243 -1.749
C -0.227 0.295 1.066
C -1.254 -1.020 2.903
C -0.856 1.380 -1.152
H -1.799 -1.756 3.470